Calculated reaction enthalpies from bond strengths (gas phase, 298.15 K, bond dissociation enthalpies in kcal/mol, ±0.5 kcal/mol)

CCCOC(=O)OCO + Br → CBr + CCOC(=O)OCO
Broken: C-C in CCCOC(=O)OCO 91.1, Br-H in Br 87.2
Formed: C-Br in CBr 70.2, C-H in CCOC(=O)OCO 103.1
ΔH = 178.3 - 173.3 = 5.0 kcal/mol